Reaction enthalpies from bond strengths, computed (isolated molecules, 298.15 K, bond dissociation enthalpies in kJ/mol, machine-learned potential, ±2 kJ/mol)

CP(C)C=CCOO + Br → OOCC=CBr + CPC: ΔH 52.8 kJ/mol
  broken: C-P in CP(C)C=CCOO 360.4, Br-H in Br 364.7
  formed: C-Br in OOCC=CBr 337.0, P-H in CPC 335.3

C[Si](C)(C)C=CCOO + O → OO + C[Si](C)(C)C=CCO: ΔH 27.8 kJ/mol
  broken: O-O in C[Si](C)(C)C=CCOO 181.5, O-H in O 496.4
  formed: O-O in OO 209.5, O-H in C[Si](C)(C)C=CCO 440.6